# Computed tautomeric equilibria (isolated molecules, 298.15 K, ±0.4 kcal/mol)

tautomer A,tautomer B,ΔH (A to B) (kcal/mol),ΔG (A to B) (kcal/mol)
C=C(O)OCCB(O)O,CC(=O)OCCB(O)O,-25.9,-26.1
O=[N+]([O-])NC=C(O)C=[N+]([O-])O,O=C(CN[N+](=O)[O-])C[N+](=O)[O-],-12.7,-13.1
O=[N+]([O-])C=C(O)CN[N+](=O)[O-],O=C(CN[N+](=O)[O-])C[N+](=O)[O-],0.4,-0.4
O=C(C=[N+]([O-])O)CN[N+](=O)[O-],O=C(CN[N+](=O)[O-])C[N+](=O)[O-],-3.5,-4.4
O=[N+]([O-])CC(O)=CN[N+](=O)[O-],O=C(CN[N+](=O)[O-])C[N+](=O)[O-],-3.7,-3.8
CC1CC=C(O)C(C=O)C1,CC1CCC(=O)C(C=O)C1,-8.3,-8.5
CC1CC=C(O)C(=CO)C1,CC1CCC(=O)C(C=O)C1,-10.2,-10.9
CC1CCC(O)=C(C=O)C1,CC1CCC(=O)C(C=O)C1,4.6,3.5
CC1CCC(=O)C(=CO)C1,CC1CCC(=O)C(C=O)C1,3.7,2.7
O=NC=C1C=CN=CN1,ON=Cc1ccncn1,-18.9,-19.4
ON=C=C1C=CN=CN1,ON=Cc1ccncn1,-38.8,-37.8
O=NC=C1C=CNC=N1,ON=Cc1ccncn1,-24.3,-24.4
O=NCc1ccncn1,ON=Cc1ccncn1,-18.4,-17.8
O=CC(O)=CO,O=CC(=O)CO,5.3,4.5
O=CC(O)C=O,O=CC(=O)CO,0.5,0.1
O=NCn1ccnc1,ON=Cn1ccnc1,-17.2,-17.0